**Calculated conformers (isolated molecules, atoms numbered as in the SMILES, hydrogens last, from a machine-learned potential, ±0.004 eV)**

C=C[C@@H](N/C=C\[C@@H]1CO1)c1ccc(OC)cc1:

conformer	shape	energy above the lowest (eV)
1	C1-C2-C3-N4 5°; C2-C3-N4-C5 -162°; C3-N4-C5-C6 -136°; C5-C6-C7-C8 62°; C2-C3-C10-C11 140°; hydrogen bond N4-H···O9 2.02 Å	0.000
2	C1-C2-C3-N4 119°; C2-C3-N4-C5 -179°; C3-N4-C5-C6 153°; C5-C6-C7-C8 53°; C2-C3-C10-C11 -74°; hydrogen bond N4-H···O9 2.06 Å	0.003
3	C1-C2-C3-N4 -9°; C2-C3-N4-C5 180°; C3-N4-C5-C6 151°; C5-C6-C7-C8 55°; C2-C3-C10-C11 116°; hydrogen bond N4-H···O9 2.04 Å	0.007
4	C1-C2-C3-N4 123°; C2-C3-N4-C5 -60°; C3-N4-C5-C6 -154°; C5-C6-C7-C8 81°; C2-C3-C10-C11 92°; hydrogen bond N4-H···O9 2.05 Å	0.034
5	C1-C2-C3-N4 123°; C2-C3-N4-C5 -63°; C3-N4-C5-C6 -156°; C5-C6-C7-C8 84°; C2-C3-C10-C11 99°; hydrogen bond N4-H···O9 2.06 Å	0.037

C=C[C@@H](N/C=C\[C@H]1CO1)c1ccc(OC)cc1:

conformer	shape	energy above the lowest (eV)
1	C1-C2-C3-N4 124°; C2-C3-N4-C5 -61°; C3-N4-C5-C6 -153°; C5-C6-C7-C8 -53°; C2-C3-C10-C11 98°; hydrogen bond N4-H···O9 2.06 Å	0.000
2	C1-C2-C3-N4 6°; C2-C3-N4-C5 -172°; C3-N4-C5-C6 -152°; C5-C6-C7-C8 -53°; C2-C3-C10-C11 88°; hydrogen bond N4-H···O9 2.05 Å	0.004
3	C1-C2-C3-N4 119°; C2-C3-N4-C5 -177°; C3-N4-C5-C6 154°; C5-C6-C7-C8 -80°; C2-C3-C10-C11 -79°; hydrogen bond N4-H···O9 2.06 Å	0.019
4	C1-C2-C3-N4 120°; C2-C3-N4-C5 -177°; C3-N4-C5-C6 153°; C5-C6-C7-C8 -81°; C2-C3-C10-C11 98°; hydrogen bond N4-H···O9 2.06 Å	0.020
5	C1-C2-C3-N4 -7°; C2-C3-N4-C5 -70°; C3-N4-C5-C6 157°; C5-C6-C7-C8 -93°; C2-C3-C10-C11 145°; hydrogen bond N4-H···O9 2.09 Å	0.026

C=C[C@@H](N/C=C/C=O)C(C)=O:

conformer	shape	energy above the lowest (eV)
1	C1-C2-C3-N4 127°; C2-C3-N4-C5 -77°; C3-N4-C5-C6 5°; C5-C6-C7-O8 -180°; C2-C3-C9-C10 68°	0.000
2	C1-C2-C3-N4 129°; C2-C3-N4-C5 -78°; C3-N4-C5-C6 6°; C5-C6-C7-O8 0°; C2-C3-C9-C10 65°	0.066
3	C1-C2-C3-N4 121°; C2-C3-N4-C5 -61°; C3-N4-C5-C6 178°; C5-C6-C7-O8 180°; C2-C3-C9-C10 67°	0.090
4	C1-C2-C3-N4 120°; C2-C3-N4-C5 -63°; C3-N4-C5-C6 180°; C5-C6-C7-O8 0°; C2-C3-C9-C10 66°	0.134

C=C[C@@H](N/C=C\C=O)C(C)=O:

conformer	shape	energy above the lowest (eV)
1	C1-C2-C3-N4 3°; C2-C3-N4-C5 -149°; C3-N4-C5-C6 -170°; C5-C6-C7-O8 -1°; C2-C3-C9-C10 -99°; hydrogen bond N4-H···O8 1.86 Å	0.000
2	C1-C2-C3-N4 123°; C2-C3-N4-C5 -64°; C3-N4-C5-C6 179°; C5-C6-C7-O8 0°; C2-C3-C9-C10 72°; hydrogen bond N4-H···O8 1.97 Å	0.037
3	C1-C2-C3-N4 123°; C2-C3-N4-C5 168°; C3-N4-C5-C6 176°; C5-C6-C7-O8 0°; C2-C3-C9-C10 78°; hydrogen bond N4-H···O8 1.88 Å	0.103
4	C1-C2-C3-N4 115°; C2-C3-N4-C5 -99°; C3-N4-C5-C6 176°; C5-C6-C7-O8 1°; C2-C3-C9-C10 -168°; hydrogen bond N4-H···O8 1.86 Å	0.109